**Geometry, computed (gas phase, Å, at the energy minimum)**

48
C17H28OS2
H -3.578 2.181 0.650
H 0.007 -2.009 -1.570
C 0.963 1.279 0.871
O -2.000 -2.609 -1.433
H 1.226 0.514 1.600
H 1.084 -5.277 0.488
H -1.322 3.148 0.562
H 0.643 0.131 -0.884
H 5.094 3.983 1.272
C -2.781 1.646 0.130
C 4.579 3.247 0.659
H -3.235 1.164 -0.742
C -0.527 1.931 -1.022
C -2.181 0.576 1.036
H 4.572 3.596 -0.371
H -3.054 -3.811 -0.082
C -1.098 -0.179 0.273
H -1.163 -5.085 1.632
C 2.246 1.817 0.212
H -0.893 1.533 -1.975
H 1.411 -3.561 0.858
C -0.588 -2.924 -1.613
H -0.969 -4.719 -0.646
C -1.699 2.617 -0.317
C 1.976 2.339 -1.208
C -0.561 -4.178 1.629
H -0.357 -3.856 2.647
H 2.056 1.511 -1.917
H 5.107 2.298 0.725
H -1.553 -0.631 -0.610
H 0.467 2.084 1.421
C 0.589 2.960 -1.294
H -2.945 -0.123 1.377
H 2.739 3.064 -1.492
H 0.436 3.434 -2.264
H -0.490 -3.387 -2.592
H 0.532 3.757 -0.547
H -1.754 1.036 1.931
C 0.643 -4.295 0.633
H 2.987 1.016 0.171
C 0.030 0.741 -0.212
C -2.452 -2.899 -0.075
H -2.111 3.380 -0.981
S -0.399 -1.544 1.267
S 2.911 3.090 1.318
C -0.371 -3.825 -0.433
H -3.063 -2.061 0.249
C -1.152 -3.100 0.665

Structure: CS[C@@H]1CC[C@@H]2CCC[C@H](S[C@]34CC[C@@H]3COC4)[C@@H]2C1

19
C6H7NO3S2
H 3.167 -0.666 0.189
C 2.175 -0.437 0.572
H -0.669 -2.897 -1.325
H 2.237 0.047 1.542
C -1.403 -1.415 -0.192
H 1.563 -1.334 0.608
S 1.465 0.695 -0.578
N -0.488 -1.953 -1.033
H 0.198 3.062 0.511
C -0.161 0.960 0.035
S -2.069 2.302 1.051
O -2.313 -2.063 0.294
H -3.295 0.188 0.908
C -0.465 2.214 0.492
H 0.120 -1.372 -1.592
O 2.167 1.938 -0.485
O 1.378 0.032 -1.853
C -2.349 0.660 0.702
C -1.260 0.038 0.152

Structure: CS(=O)(=O)c1cscc1C(N)=O